# Reaction energies, calculated (gas phase, 298.15 K, ±0.8 kcal/mol)

{"reaction": "O=CC1CCN(Cc2ccccc2)C1 + C = C=O + CC1CCN(Cc2ccccc2)C1", "type": "exchange of groups with methane", "delta_h_kcal_per_mol": 11.1}
{"reaction": "O=CC1CCN(Cc2ccccc2)C1 + ClCl = O=CC1CN(Cc2ccccc2)CC1Cl + Cl", "type": "chlorination of a saturated carbon", "delta_h_kcal_per_mol": -29.4}
{"reaction": "O=CC1CCN(Cc2ccccc2)C1 + CN = CN=CC1CCN(Cc2ccccc2)C1 + O", "type": "imine formation with methylamine", "delta_h_kcal_per_mol": -4.5}
{"reaction": "O=CC1CCN(Cc2ccccc2)C1 + ClCl = O=CC1CCN(C(Cl)c2ccccc2)C1 + Cl", "type": "chlorination of a saturated carbon", "delta_h_kcal_per_mol": -32.7}